# Geometry and vibrations, computed (isolated molecules, Å, at the energy minimum)

## C#CCC=C=CC1CC1, C9H10

19
C9H10
C -3.633 2.823 -1.669
C -3.130 1.790 -1.304
C -2.508 0.552 -0.833
C -1.568 0.801 0.324
C -0.304 0.467 0.307
C 0.960 0.125 0.282
C 1.484 -1.183 0.730
C 2.661 -1.781 0.001
C 2.840 -1.233 1.385
H -4.075 3.730 -1.996
H -3.295 -0.138 -0.523
H -1.963 0.080 -1.649
H -1.985 1.290 1.198
H 1.686 0.844 -0.088
H 0.740 -1.873 1.098
H 3.068 -1.213 -0.822
H 2.676 -2.852 -0.130
H 2.978 -1.930 2.197
H 3.369 -0.298 1.491

Vibrational wavenumbers, cm⁻¹: 36, 57, 79, 128, 192, 234, 322, 323, 399, 491, 519, 552, 642, 652, 743, 774, 831, 867, 887, 915, 923, 953, 968, 1041, 1053, 1076, 1132, 1135, 1200, 1204, 1219, 1224, 1284, 1314, 1379, 1474, 1475, 1483, 1519, 2029, 2176, 3043, 3098, 3127, 3146, 3150, 3152, 3184, 3233, 3246, 3466
Zero-point energy: 411 kJ/mol
Entropy at 298.15 K (vibrations below 60 cm^-1 counted as 60): 409.3 J/(mol K)
Rotational constants (GHz): 7.365, 0.510, 0.507

## CC(=O)CC(=N)OCCc1ccccc1, C12H15NO2

30
C12H15NO2
C 0.107 -0.805 2.091
C -0.788 0.147 2.832
O -0.564 0.509 3.965
C -2.018 0.668 2.093
C -1.603 1.599 0.984
N -1.391 2.847 1.061
O -1.415 0.923 -0.164
C -0.853 1.673 -1.247
C -0.464 0.671 -2.315
C 0.541 -0.329 -1.807
C 0.188 -1.660 -1.602
C 1.104 -2.570 -1.081
C 2.389 -2.154 -0.754
C 2.755 -0.827 -0.958
C 1.837 0.076 -1.482
H -0.454 -1.699 1.814
H 0.953 -1.075 2.716
H 0.453 -0.359 1.158
H -2.569 -0.168 1.662
H -2.638 1.196 2.811
H -1.563 3.171 2.006
H 0.010 2.228 -0.880
H -1.587 2.392 -1.607
H -1.356 0.153 -2.667
H -0.053 1.227 -3.161
H -0.815 -1.985 -1.847
H 0.812 -3.599 -0.929
H 3.101 -2.857 -0.346
H 3.753 -0.496 -0.710
H 2.130 1.107 -1.637

Vibrational wavenumbers, cm⁻¹: 18, 29, 41, 48, 54, 100, 125, 165, 176, 224, 258, 332, 361, 410, 415, 442, 492, 500, 529, 580, 621, 628, 710, 718, 760, 781, 817, 843, 860, 867, 898, 924, 960, 988, 995, 1005, 1017, 1022, 1049, 1051, 1058, 1082, 1112, 1133, 1162, 1173, 1200, 1228, 1235, 1259, 1274, 1295, 1331, 1357, 1371, 1383, 1400, 1432, 1463, 1472, 1482, 1483, 1491, 1516, 1534, 1633, 1654, 1706, 1774, 3045, 3046, 3062, 3074, 3095, 3114, 3114, 3149, 3165, 3167, 3174, 3186, 3195, 3207, 3523
Zero-point energy: 657 kJ/mol
Entropy at 298.15 K (vibrations below 60 cm^-1 counted as 60): 514.9 J/(mol K)
Rotational constants (GHz): 0.844, 0.441, 0.339

## Cc1cc(CC(=O)c2cnc(C(C)(C)C)nn2)ccc1O, C16H19N3O2

40
C16H19N3O2
C 2.467 -1.676 -2.807
C 0.973 -1.692 -2.933
C 0.198 -0.566 -2.679
C -1.192 -0.582 -2.800
C -2.019 0.644 -2.481
C -2.593 0.493 -1.094
O -3.725 0.111 -0.885
C -1.692 0.770 0.073
C -2.058 0.379 1.368
N -1.267 0.624 2.390
C -0.117 1.268 2.098
C 0.807 1.560 3.260
C 2.067 2.287 2.807
C 1.184 0.227 3.915
C 0.044 2.424 4.269
N 0.255 1.660 0.880
N -0.550 1.400 -0.151
C -1.818 -1.766 -3.176
C -1.065 -2.905 -3.437
C 0.318 -2.865 -3.314
O 1.103 -3.958 -3.556
H 2.804 -2.408 -2.073
H 2.940 -1.937 -3.753
H 2.814 -0.691 -2.503
H 0.688 0.348 -2.368
H -2.859 0.734 -3.167
H -1.399 1.536 -2.531
H -2.995 -0.132 1.542
H 2.634 1.694 2.092
H 1.829 3.237 2.334
H 2.695 2.478 3.678
H 1.734 -0.407 3.218
H 1.823 0.416 4.778
H 0.297 -0.308 4.247
H 0.677 2.614 5.136
H -0.863 1.923 4.602
H -0.228 3.384 3.830
H -2.895 -1.802 -3.267
H -1.553 -3.825 -3.734
H 0.540 -4.692 -3.810

Vibrational wavenumbers, cm⁻¹: 15, 18, 28, 47, 69, 78, 116, 128, 143, 186, 198, 221, 230, 256, 275, 283, 292, 304, 312, 333, 348, 364, 374, 379, 404, 445, 450, 465, 488, 513, 560, 566, 582, 592, 639, 656, 709, 733, 776, 802, 809, 829, 852, 869, 915, 936, 951, 955, 961, 967, 969, 993, 1018, 1033, 1053, 1054, 1066, 1070, 1110, 1136, 1169, 1181, 1201, 1209, 1245, 1246, 1266, 1293, 1297, 1311, 1329, 1334, 1359, 1372, 1395, 1404, 1420, 1424, 1446, 1459, 1473, 1483, 1488, 1490, 1496, 1506, 1506, 1508, 1532, 1550, 1557, 1603, 1651, 1663, 1751, 3033, 3035, 3043, 3043, 3079, 3107, 3109, 3111, 3120, 3128, 3131, 3133, 3134, 3144, 3164, 3177, 3186, 3196, 3843
Zero-point energy: 858 kJ/mol
Entropy at 298.15 K (vibrations below 60 cm^-1 counted as 60): 612.3 J/(mol K)
Rotational constants (GHz): 0.499, 0.172, 0.143

## NS(=O)(=O)[C@H]1CS[C@H]2C[C@H](Sc3cnc4c(c3)CC4)CC[C@@H]12, C15H20N2O2S3

42
C15H20N2O2S3
N -3.095 -2.176 4.788
S -1.631 -2.412 4.073
O -0.666 -1.706 4.857
O -1.487 -3.806 3.791
C -1.841 -1.587 2.509
C -1.963 -0.073 2.649
S -1.637 0.585 0.979
C -1.114 -1.036 0.297
C -0.021 -0.894 -0.757
C 1.319 -0.510 -0.152
S 2.641 -0.464 -1.403
C 2.002 0.772 -2.495
C 1.671 0.400 -3.805
N 1.200 1.235 -4.751
C 1.050 2.468 -4.305
C 1.332 2.947 -3.031
C 1.842 2.103 -2.069
C 0.899 4.359 -3.384
C 0.585 3.811 -4.828
C 1.718 -1.519 0.916
C 0.681 -1.535 2.034
C -0.714 -1.882 1.511
H -2.987 -1.709 5.676
H -3.610 -3.042 4.866
H -2.772 -1.999 2.115
H -1.226 0.312 3.350
H -2.957 0.220 2.976
H -1.991 -1.485 -0.172
H -0.328 -0.169 -1.513
H 0.092 -1.855 -1.266
H 1.250 0.480 0.302
H 1.803 -0.634 -4.096
H 2.113 2.401 -1.065
H 0.028 4.723 -2.842
H 1.686 5.109 -3.347
H -0.464 3.858 -5.116
H 1.198 4.236 -5.620
H 2.698 -1.270 1.323
H 1.798 -2.510 0.459
H 0.667 -0.555 2.516
H 0.969 -2.254 2.800
H -0.739 -2.938 1.232

Vibrational wavenumbers, cm⁻¹: 17, 20, 26, 50, 74, 83, 118, 121, 143, 194, 198, 203, 219, 229, 255, 264, 267, 281, 301, 329, 380, 394, 417, 421, 438, 456, 471, 498, 516, 540, 577, 597, 601, 634, 646, 683, 723, 735, 745, 768, 775, 801, 822, 835, 887, 903, 908, 915, 919, 924, 931, 950, 963, 983, 1004, 1045, 1054, 1075, 1084, 1085, 1090, 1091, 1120, 1138, 1140, 1149, 1184, 1190, 1191, 1202, 1205, 1208, 1237, 1244, 1246, 1263, 1272, 1274, 1289, 1316, 1320, 1333, 1337, 1351, 1363, 1387, 1396, 1398, 1405, 1418, 1464, 1467, 1482, 1485, 1485, 1502, 1508, 1593, 1619, 1627, 3024, 3025, 3047, 3053, 3056, 3059, 3069, 3074, 3078, 3081, 3083, 3089, 3106, 3125, 3138, 3143, 3182, 3187, 3534, 3647
Zero-point energy: 893 kJ/mol
Entropy at 298.15 K (vibrations below 60 cm^-1 counted as 60): 620.3 J/(mol K)
Rotational constants (GHz): 0.589, 0.097, 0.090

## CC(C)(C)[C@H]1CO[C@@H](O)C1, C8H16O2

26
C8H16O2
C -0.279 1.262 -1.224
C 0.653 0.878 -0.074
C 2.072 0.716 -0.617
C 0.648 2.001 0.965
C 0.236 -0.431 0.619
C -1.142 -0.398 1.295
O -1.640 -1.734 1.218
C -1.249 -2.228 -0.036
O -2.086 -1.744 -1.065
C 0.148 -1.679 -0.287
H -0.344 0.480 -1.978
H -1.291 1.469 -0.877
H 0.096 2.166 -1.707
H 2.418 1.649 -1.064
H 2.119 -0.058 -1.382
H 2.765 0.446 0.182
H -0.353 2.170 1.362
H 1.311 1.763 1.799
H 0.990 2.935 0.518
H 0.982 -0.624 1.393
H -1.825 0.280 0.779
H -1.103 -0.129 2.347
H -1.309 -3.314 0.028
H -2.985 -2.002 -0.846
H 0.895 -2.418 -0.006
H 0.273 -1.456 -1.344

Vibrational wavenumbers, cm⁻¹: 43, 78, 178, 208, 223, 257, 275, 302, 320, 351, 366, 378, 419, 454, 504, 542, 606, 767, 802, 848, 891, 950, 951, 960, 969, 986, 1004, 1024, 1036, 1056, 1088, 1118, 1140, 1197, 1238, 1249, 1259, 1266, 1300, 1322, 1335, 1356, 1381, 1401, 1407, 1410, 1434, 1440, 1484, 1488, 1491, 1498, 1514, 1515, 1522, 1526, 3022, 3025, 3034, 3040, 3052, 3076, 3090, 3097, 3101, 3102, 3105, 3110, 3124, 3129, 3141, 3825
Zero-point energy: 617 kJ/mol
Entropy at 298.15 K (vibrations below 60 cm^-1 counted as 60): 418.4 J/(mol K)
Rotational constants (GHz): 2.265, 0.930, 0.870

## CN(C/C=N\O)c1nnc(S[Si](C)(C)C)c(C#Cc2nnno2)n1, C12H16N8O2SSi

40
C12H16N8O2SSi
C 2.084 -3.469 -1.428
N 2.146 -2.019 -1.410
C 3.459 -1.415 -1.535
C 4.179 -1.345 -0.218
N 5.436 -1.212 -0.064
O 6.078 -1.120 -1.311
C 1.133 -1.292 -0.875
N 1.375 0.012 -0.638
N 0.383 0.765 -0.190
C -0.814 0.235 0.040
S -2.119 1.244 0.627
Si -1.161 3.191 0.817
C -0.605 3.836 -0.834
C -2.600 4.190 1.455
C 0.210 3.149 2.069
C -1.006 -1.149 -0.173
C -2.266 -1.761 0.112
C -3.342 -2.250 0.360
C -4.602 -2.815 0.651
N -4.919 -4.076 0.656
N -6.251 -4.072 1.000
N -6.690 -2.917 1.184
O -5.619 -2.017 0.962
N -0.034 -1.918 -0.627
H 1.058 -3.791 -1.561
H 2.471 -3.901 -0.502
H 2.686 -3.829 -2.260
H 3.364 -0.412 -1.947
H 4.041 -2.009 -2.236
H 3.613 -1.405 0.703
H 7.000 -1.040 -1.060
H 0.215 3.242 -1.231
H -1.427 3.827 -1.551
H -0.264 4.868 -0.725
H -3.427 4.196 0.744
H -2.968 3.801 2.404
H -2.288 5.223 1.614
H 1.046 2.549 1.715
H 0.567 4.165 2.249
H -0.141 2.742 3.017

Vibrational wavenumbers, cm⁻¹: 11, 12, 17, 22, 24, 29, 49, 61, 70, 75, 88, 118, 121, 136, 140, 149, 156, 157, 176, 186, 205, 213, 225, 233, 261, 293, 306, 339, 345, 377, 399, 424, 458, 467, 482, 485, 497, 536, 599, 636, 641, 660, 683, 694, 704, 705, 706, 721, 722, 746, 762, 774, 776, 805, 824, 865, 874, 875, 921, 933, 970, 985, 1037, 1048, 1073, 1082, 1089, 1132, 1160, 1172, 1240, 1273, 1284, 1286, 1295, 1300, 1316, 1347, 1355, 1396, 1405, 1422, 1450, 1453, 1462, 1462, 1462, 1462, 1471, 1482, 1498, 1508, 1511, 1544, 1574, 1593, 1711, 2311, 3020, 3030, 3030, 3031, 3079, 3110, 3110, 3110, 3112, 3122, 3129, 3142, 3142, 3179, 3183, 3846
Zero-point energy: 759 kJ/mol
Entropy at 298.15 K (vibrations below 60 cm^-1 counted as 60): 756.0 J/(mol K)
Rotational constants (GHz): 0.217, 0.110, 0.076